**Geometry (computed, gas phase, Å, at the energy minimum)**

17
C5H9FO2
C 0.3409 -0.1414 -1.2232
H 0.0925 -0.8743 2.6025
H -1.0362 -1.5345 0.6508
C -0.6897 0.9662 -1.1202
O 0.2961 0.7454 0.9827
O 0.3199 -1.7233 2.2129
H 1.8077 -0.5044 0.3621
H 0.4091 -2.5232 0.3616
H 1.1948 0.2156 -1.7967
H -0.7786 1.5808 -2.0135
H -0.0699 -1.0173 -1.7213
F -1.9426 0.4129 -0.8714
H 0.5520 2.4414 -0.1865
C 0.0398 -1.6130 0.8337
C -0.2256 1.7251 0.0984
C 0.7284 -0.4058 0.2346
H -1.0387 2.2498 0.5937
SMILES: OC[C@H]1C[C@@H](F)CO1

32
C8H17N3O4
H -1.6460 -1.3648 3.6739
C -0.2030 -0.6130 -1.2047
O 0.9391 -0.8470 1.3053
N -1.4470 0.2960 2.7561
O 0.4105 0.4568 -0.4679
H -0.2945 3.0469 1.0799
H -2.1389 -1.4855 -1.4578
N 0.9636 1.4369 1.5693
C 0.2919 0.3374 0.9335
H 3.2023 -1.4122 -3.0176
C -1.9459 -0.7632 0.5770
H 2.4759 -0.9602 -1.4538
H 1.9269 -2.4091 -2.2925
C 1.2728 -0.5743 -3.1930
C 2.2877 -1.3910 -2.4360
H 1.3389 3.4775 1.5495
H 0.2623 -1.5475 -0.8926
H -0.5340 0.2743 -3.0625
C -1.2002 0.3328 1.3164
H 1.9485 1.2077 1.5816
O 1.4883 -0.1125 -4.2956
H -1.6044 -1.7361 0.9326
H 1.0274 2.8153 -0.0690
N 0.0484 -0.3989 -2.5885
H -1.6001 1.3013 1.0052
O -0.8816 -0.9197 3.3047
H -2.1357 0.2736 -1.3077
H -3.0105 -0.6856 0.7969
H 0.5415 -1.1518 2.1318
H -0.8433 1.0064 3.1626
C 0.7509 2.7583 0.9843
C -1.6921 -0.6487 -0.9217
SMILES: CN[C@]1(O)O[C@H](NC(C)=O)CC[C@H]1NO

32
C8H17N3O4
H 2.8905 -0.6581 -0.1837
H 2.2637 -2.1722 0.4713
C -0.0686 -1.9388 -2.8756
O 0.4449 0.0208 -0.3068
C 2.6621 -1.1959 0.7372
O -0.2619 -1.6175 1.0956
H 2.0378 0.4138 1.8670
C -0.0907 -0.4801 -3.2529
N -0.6292 0.3854 -2.3277
H -1.2914 -0.9189 -0.8801
O 0.3100 -0.0697 -4.3233
O -0.3932 2.9221 2.5177
H 0.4439 2.2488 0.8940
C -1.7164 1.1033 -0.2809
H -2.3520 -0.0977 1.3868
C -1.8012 0.8279 1.2174
H 0.4924 -2.0888 -1.9544
H -0.4959 0.3426 2.8698
H 0.3904 -2.4895 -3.6887
H -0.4947 1.3564 -2.5639
H -2.7077 1.0863 -0.7321
C 0.3929 -0.3664 1.0532
H -1.0815 -2.3067 -2.7148
C -0.8401 0.0694 -0.9579
N 0.3777 1.9108 1.8491
H -1.2937 2.0950 -0.4685
H 0.0753 -2.0537 1.8827
N 1.7034 -0.4989 1.5906
H 3.5784 -1.3466 1.3024
H -2.3321 1.6299 1.7255
C -0.4134 0.6788 1.8364
H 0.2002 3.2082 3.2148
SMILES: CN[C@]1(O)O[C@H](NC(C)=O)CC[C@@H]1NO